Conformers, computed (isolated molecules, atoms numbered as in the SMILES, hydrogens last, from a machine-learned potential, ±0.1 kcal/mol)

CO/C=C/C=C/c1ccccc1:

conformer: shape | relative energy (kcal/mol)
1: C1-O2-C3-C4 0°; C3-C4-C5-C6 180°; C5-C6-C7-C8 179° | 0.00
2: C1-O2-C3-C4 175°; C3-C4-C5-C6 -180°; C5-C6-C7-C8 -178° | 1.92
3: C1-O2-C3-C4 2°; C3-C4-C5-C6 35°; C5-C6-C7-C8 17° | 3.11
4: C1-O2-C3-C4 160°; C3-C4-C5-C6 -35°; C5-C6-C7-C8 163° | 4.95

CO/C=C\C=C/c1ccccc1:

1: C1-O2-C3-C4 -178°; C3-C4-C5-C6 177°; C5-C6-C7-C8 142° | 0.00
2: C1-O2-C3-C4 -1°; C3-C4-C5-C6 -171°; C5-C6-C7-C8 39° | 2.96
3: C1-O2-C3-C4 160°; C3-C4-C5-C6 -41°; C5-C6-C7-C8 -40° | 3.40
4: C1-O2-C3-C4 -155°; C3-C4-C5-C6 43°; C5-C6-C7-C8 46° | 3.41

CO/C=C\C=C\c1ccccc1:

1: C1-O2-C3-C4 -175°; C3-C4-C5-C6 -179°; C5-C6-C7-C8 178° | 0.00
2: C1-O2-C3-C4 179°; C3-C4-C5-C6 0°; C5-C6-C7-C8 6° | 2.13
3: C1-O2-C3-C4 0°; C3-C4-C5-C6 179°; C5-C6-C7-C8 4° | 2.84
4: C1-O2-C3-C4 27°; C3-C4-C5-C6 43°; C5-C6-C7-C8 18° | 6.02

CO/C=C\C=C/c1ccncc1:

1: C1-O2-C3-C4 173°; C3-C4-C5-C6 174°; C5-C6-C7-C8 145° | 0.00
2: C1-O2-C3-C4 -161°; C3-C4-C5-C6 42°; C5-C6-C7-C8 43° | 3.16
3: C1-O2-C3-C4 -3°; C3-C4-C5-C6 171°; C5-C6-C7-C8 -38° | 3.17

CO/C=C\C=C\c1ccncc1:

1: C1-O2-C3-C4 -177°; C3-C4-C5-C6 179°; C5-C6-C7-C8 177° | 0.00
2: C1-O2-C3-C4 179°; C3-C4-C5-C6 1°; C5-C6-C7-C8 1° | 2.02
3: C1-O2-C3-C4 0°; C3-C4-C5-C6 180°; C5-C6-C7-C8 177° | 2.98
4: C1-O2-C3-C4 27°; C3-C4-C5-C6 42°; C5-C6-C7-C8 15° | 6.37

COC/C=C/C=C\C(C)(C)C:

1: C1-O2-C3-C4 -70°; O2-C3-C4-C5 121°; C4-C5-C6-C7 -180°; C6-C7-C8-C9 61° | 0.00
2: C1-O2-C3-C4 176°; O2-C3-C4-C5 126°; C4-C5-C6-C7 -180°; C6-C7-C8-C9 61° | 0.41
3: C1-O2-C3-C4 81°; O2-C3-C4-C5 9°; C4-C5-C6-C7 179°; C6-C7-C8-C9 180° | 0.42
4: C1-O2-C3-C4 -180°; O2-C3-C4-C5 1°; C4-C5-C6-C7 -180°; C6-C7-C8-C9 0° | 0.44
5: C1-O2-C3-C4 -81°; O2-C3-C4-C5 -10°; C4-C5-C6-C7 -179°; C6-C7-C8-C9 123° | 0.93